Molecules relaxed and distorted: calculated positions (Å); atoms in the order of the SMILES, hydrogens last

## N#CCPCC#N

74.9 kJ/mol higher:
atom,x (Å),y (Å),z (Å)
N1,-2.402,0.822,-1.390
C2,-1.615,1.038,-0.617
C3,-0.543,1.161,0.346
P4,-0.354,-0.355,1.255
C5,0.367,-1.368,-0.038
C6,1.527,-0.730,-0.761
N7,2.310,-0.196,-1.289
H8,-0.863,1.942,0.999
H9,0.369,1.514,-0.172
H10,0.918,-0.017,1.858
H11,-0.429,-1.731,-0.777
H12,0.730,-2.380,0.401

Relaxed:
atom,x (Å),y (Å),z (Å)
N1,-2.422,0.834,-1.401
C2,-1.600,1.049,-0.617
C3,-0.549,1.228,0.376
P4,-0.322,-0.365,1.317
C5,0.378,-1.402,-0.063
C6,1.469,-0.750,-0.769
N7,2.316,-0.158,-1.291
H8,-0.845,2.002,1.083
H9,0.369,1.537,-0.122
H10,0.920,-0.004,1.883
H11,-0.432,-1.624,-0.758
H12,0.719,-2.344,0.364

## C=Cc1cccc(CCCl)c1

Relaxed:
atom,x (Å),y (Å),z (Å)
C1,2.407,2.035,-2.299
C2,2.100,1.264,-1.250
C3,0.751,0.920,-0.783
C4,-0.412,1.383,-1.409
C5,-1.659,1.029,-0.922
C6,-1.773,0.207,0.197
C7,-0.632,-0.264,0.840
C8,-0.739,-1.189,2.021
C9,-0.729,-2.634,1.552
Cl10,-0.845,-3.759,2.935
C11,0.617,0.100,0.338
H12,3.438,2.222,-2.558
H13,1.653,2.494,-2.922
H14,2.910,0.837,-0.670
H15,-0.343,2.023,-2.277
H16,-2.551,1.396,-1.411
H17,-2.751,-0.061,0.575
H18,0.093,-1.032,2.708
H19,-1.661,-0.999,2.571
H20,0.192,-2.871,1.026
H21,-1.574,-2.844,0.902
H22,1.512,-0.257,0.836

680.3 kJ/mol higher:
atom,x (Å),y (Å),z (Å)
C1,2.337,2.040,-2.258
C2,2.176,1.247,-1.231
C3,0.709,0.999,-0.696
C4,-0.426,1.369,-1.324
C5,-1.586,0.972,-0.915
C6,-1.791,0.318,0.135
C7,-0.546,-0.237,0.936
C8,-0.779,-1.141,2.115
C9,-0.525,-2.545,1.598
Cl10,-0.929,-3.830,2.792
C11,0.754,0.198,0.254
H12,3.501,2.114,-2.650
H13,1.635,2.515,-3.029
H14,3.027,0.892,-0.763
H15,-0.138,2.075,-2.168
H16,-2.602,1.424,-1.498
H17,-2.888,-0.070,0.543
H18,0.042,-1.099,2.771
H19,-1.689,-0.889,2.343
H20,0.157,-2.855,1.074
H21,-1.605,-2.891,0.798
H22,1.525,-0.170,0.892

## C=C(/C=C\CC)CC(C)=O

841.4 kJ/mol higher:
atom,x (Å),y (Å),z (Å)
C1,2.352,-0.847,1.439
C2,1.310,-0.805,0.817
C3,1.622,-0.269,-0.668
C4,0.603,-0.038,-1.704
C5,-0.947,-0.332,-1.916
C6,-1.522,0.907,-2.249
C7,0.034,-1.251,1.169
C8,-0.897,0.015,1.162
C9,-0.540,1.187,1.953
O10,-2.229,-0.251,1.178
H11,3.302,-0.572,1.236
H12,2.343,-1.296,2.803
H13,2.574,0.094,-0.849
H14,1.266,0.278,-2.558
H15,-1.197,-0.860,-1.036
H16,-0.640,-1.066,-2.688
H17,-1.620,1.504,-1.579
H18,-2.763,0.403,-2.454
H19,-1.135,1.496,-2.947
H20,-0.542,-1.943,0.553
H21,0.135,-1.606,2.376
H22,-1.241,1.884,2.111
H23,0.233,1.476,2.812
H24,0.205,1.674,1.291

Relaxed:
atom,x (Å),y (Å),z (Å)
C1,2.351,-0.864,1.537
C2,1.294,-0.754,0.716
C3,1.514,-0.215,-0.630
C4,0.698,-0.076,-1.689
C5,-0.744,-0.420,-1.899
C6,-1.568,0.830,-2.204
C7,-0.074,-1.144,1.210
C8,-1.055,0.011,1.345
C9,-0.523,1.303,1.904
O10,-2.221,-0.124,1.043
H11,3.342,-0.574,1.214
H12,2.247,-1.252,2.541
H13,2.534,0.125,-0.780
H14,1.159,0.379,-2.561
H15,-1.182,-0.945,-1.059
H16,-0.800,-1.096,-2.758
H17,-1.567,1.509,-1.352
H18,-2.602,0.568,-2.422
H19,-1.161,1.363,-3.063
H20,-0.538,-1.908,0.589
H21,0.034,-1.564,2.214
H22,-1.346,1.986,2.088
H23,0.035,1.119,2.822
H24,0.177,1.743,1.193